Relaxed molecules: computed positions (pm); atoms in the order of the SMILES, hydrogens last

atom x y z
N1 401.2 98.4 116.1
C2 316.7 114.4 38.5
C3 212.2 133.6 -58.0
C4 244.9 166.1 -189.9
C5 142.7 186.1 -281.6
C6 9.9 172.9 -242.3
C7 -23.6 137.7 -111.2
C8 -165.4 125.4 -73.5
C9 -220.6 37.2 11.1
C10 -154.8 -75.6 79.5
C11 -64.1 -159.0 13.5
C12 -4.3 -265.0 80.2
C13 -34.3 -289.7 213.9
C14 -125.9 -208.6 279.9
C15 -186.4 -103.0 212.7
C16 79.3 120.0 -18.6
H17 348.4 176.2 -218.9
H18 166.4 212.3 -383.6
H19 -69.2 189.0 -314.2
H20 -231.5 197.7 -120.1
H21 -326.4 48.7 31.9
H22 -41.2 -140.9 -90.6
H23 65.5 -328.8 27.7
H24 12.7 -372.2 265.7
H25 -150.5 -227.7 383.3
H26 -258.0 -40.3 264.2
H27 56.5 95.6 84.1

Bonds of each atom but hydrogen, with their lengths:
N1: C2 115.8
C2: N1 115.8, C3 143.5
C3: C2 143.5, C4 139.7, C16 139.3
C4: C3 139.7, C5 138.8, H17 108.0
C5: C4 138.8, C6 139.1, H18 107.9
C6: C5 139.1, C7 139.8, H19 108.1
C7: C6 139.8, C8 147.2, C16 139.6
C8: C7 147.2, C9 134.1, H20 108.5
C9: C8 134.1, C10 147.4, H21 108.4
C10: C9 147.4, C11 139.8, C15 139.6
C11: C10 139.8, C12 138.8, H22 108.1
C12: C11 138.8, C13 139.2, H23 108.2
C13: C12 139.2, C14 139.0, H24 108.2
C14: C13 139.0, C15 139.0, H25 108.0
C15: C10 139.6, C14 139.0, H26 108.2
C16: C3 139.3, C7 139.6, H27 108.0

Double bond: C8=C9
Triple bond: N1#C2
Aromatic bonds: C3:C4, C3:C16, C4:C5, C5:C6, C6:C7, C7:C16, C10:C11, C10:C15, C11:C12, C12:C13, C13:C14, C14:C15

C8=C9 Z: C7 and C10 on the same side

SMILES: N#Cc1cccc(/C=C\c2ccccc2)c1

---

atom x y z
C1 128.4 -141.5 -209.3
C2 58.8 -166.6 -98.6
C3 82.4 -94.0 29.8
C4 102.3 -189.5 144.6
F5 132.5 -119.5 259.7
O6 -34.7 -15.6 64.2
C7 -40.2 106.5 9.8
O8 42.0 155.5 -62.2
C9 -167.6 174.1 55.7
N10 -178.8 306.6 -10.0
O11 -133.6 402.4 50.2
O12 -231.4 309.0 -120.1
H13 204.5 -64.8 -211.0
H14 109.5 -195.7 -300.8
H15 -19.6 -241.5 -98.2
H16 167.5 -26.7 21.4
H17 11.6 -247.2 162.8
H18 185.1 -256.6 122.2
H19 -253.9 115.0 26.9
H20 -164.7 189.7 163.1

Bonds of each atom but hydrogen, with their lengths:
C1: C2 133.1, H13 108.1, H14 108.0
C2: C1 133.1, C3 149.4, H15 108.4
C3: C2 149.4, C4 150.6, O6 145.1, H16 108.8
C4: C3 150.6, F5 138.1, H17 109.0, H18 108.9
F5: C4 138.1
O6: C3 145.1, C7 133.8
C7: O6 133.8, O8 119.8, C9 151.4
O8: C7 119.8
C9: C7 151.4, N10 148.3, H19 108.5, H20 108.6
N10: C9 148.3, O11 121.8, O12 122.0
O11: N10 121.8
O12: N10 122.0

Double bonds: C1=C2, C7=O8, N10=O11

C3 [C@H]: H16, C4, O6 anticlockwise seen from C2

SMILES: C=C[C@H](CF)OC(=O)C[N+](=O)[O-]